## Reaction thermochemistry (calculated, gas phase, 298.15 K, machine-learned potential, ±0.8 kcal/mol)

reaction: heat of reaction (kcal/mol); Gibbs energy of reaction (kcal/mol); log10 K
- CN(C)c1ccnc([N+](=O)[O-])n1 + ClCl = CN(C)c1cc(Cl)nc([N+](=O)[O-])n1 + Cl: -29.8; -29.3; 21.5
- CN(C)c1nccc(C(F)(F)F)n1 + O[N+](=O)[O-] = CN(C)c1nc([N+](=O)[O-])cc(C(F)(F)F)n1 + O: -27.0; -25.7; 18.9
- CN(C)c1nccc(C2CC2)n1 + ClCl = CN(C)c1nccc(C2(Cl)CC2)n1 + Cl: -29.6; -28.6; 21.0